## Electron affinities of radicals, computed (isolated molecules, 298.15 K, ±0.02 eV)

radical: anion | electron affinity (eV)
CC(C)(C)C1CCCC(C[NH])O1: CC(C)(C)C1CCCC(C[NH-])O1 | 0.867
CC(=O)OC1CCCC(C[NH])O1: CC(=O)OC1CCCC(C[NH-])O1 | 0.974
[CH2]C(=O)OC1CCCCO1: [CH2-]C(=O)OC1CCCCO1 | 1.902
[CH2]C(=O)OC1CCCC(C2CC2)O1: [CH2-]C(=O)OC1CCCC(C2CC2)O1 | 1.918
[CH2]C(=O)OC1CCCC(C)O1: [CH2-]C(=O)OC1CCCC(C)O1 | 1.933
[CH2]C(=O)OC1CCCC(N)O1: [CH2-]C(=O)OC1CCCC(N)O1 | 1.950
[CH2]C(=O)OC1CCCC(O)O1: [CH2-]C(=O)OC1CCCC(O)O1 | 1.990
[CH2]C(=O)OC1CCCC(CN)O1: [CH2-]C(=O)OC1CCCC(CN)O1 | 2.010
CC(C)(C)C1CCCC(C[O])O1: CC(C)(C)C1CCCC(C[O-])O1 | 2.023
[CH2]C(=O)OC1CCCC(OC(C)=O)O1: [CH2-]C(=O)OC1CCCC(OC(C)=O)O1 | 2.033
CC(=O)OC1CCCC(C[O])O1: CC(=O)OC1CCCC(C[O-])O1 | 2.106
[CH2]C(=O)OC1CCCC(Cl)O1: [CH2-]C(=O)OC1CCCC(Cl)O1 | 2.118
[CH2]C(=O)OC1CCCC(CO)O1: [CH2-]C(=O)OC1CCCC(CO)O1 | 2.173
CC(=O)OC1CCCC([O])O1: CC(=O)OC1CCCC([O-])O1 | 2.663